**Calculated enthalpies of homolysis (gas phase, 298.15 K, from a machine-learned potential, ±2 kJ/mol)**

CC(C)(C)CC(C)(C)O

| bond | radicals formed | enthalpy of homolysis (kJ/mol) |
| --- | --- | --- |
| C-C | methyl radical, [CH3] + C[C](C)CC(C)(C)O | 346 |
| C-C | tert-butyl radical, C[C](C)C + [CH2]C(C)(C)O | 344 |
| C-C | [CH2]C(C)(C)C + C[C](C)O | 338 |
| C-C | C[C](O)CC(C)(C)C + methyl radical, [CH3] | 343 |
| C-O | C[C](C)CC(C)(C)C + hydroxyl radical, [OH] | 383 |
| C-H | [CH2]C(C)(C)CC(C)(C)O + hydrogen atom, [H] | 422 |
| C-H | CC(C)(C)[CH]C(C)(C)O + hydrogen atom, [H] | 410 |
| C-H | [CH2]C(C)(O)CC(C)(C)C + hydrogen atom, [H] | 425 |
| O-H | CC(C)(C)CC(C)(C)[O] + hydrogen atom, [H] | 438 |

CC(C)(C)CC(C)(C)S(C)(=O)=O

| bond | radicals formed | enthalpy of homolysis (kJ/mol) |
| --- | --- | --- |
| C-C | methyl radical, [CH3] + C[C](C)CC(C)(C)S(C)(=O)=O | 344 |
| C-C | tert-butyl radical, C[C](C)C + [CH2]C(C)(C)S(C)(=O)=O | 334 |
| C-C | [CH2]C(C)(C)C + C[C](C)S(C)(=O)=O | 340 |
| C-C | C[C](CC(C)(C)C)S(C)(=O)=O + methyl radical, [CH3] | 341 |
| C-S | C[C](C)CC(C)(C)C + C[S](=O)=O | 272 |
| C-S | CC(C)(C)CC(C)(C)[S](=O)=O + methyl radical, [CH3] | 286 |
| C-H | [CH2]C(C)(C)CC(C)(C)S(C)(=O)=O + hydrogen atom, [H] | 424 |
| C-H | CC(C)(C)[CH]C(C)(C)S(C)(=O)=O + hydrogen atom, [H] | 405 |
| C-H | [CH2]C(C)(CC(C)(C)C)S(C)(=O)=O + hydrogen atom, [H] | 417 |
| C-H | [CH2]S(=O)(=O)C(C)(C)CC(C)(C)C + hydrogen atom, [H] | 436 |

CC(C)(C)CC(C)(C)[N+](=O)[O-]

| bond | radicals formed | enthalpy of homolysis (kJ/mol) |
| --- | --- | --- |
| C-C | methyl radical, [CH3] + C[C](C)CC(C)(C)[N+](=O)[O-] | 348 |
| C-C | tert-butyl radical, C[C](C)C + [CH2]C(C)(C)[N+](=O)[O-] | 352 |
| C-C | [CH2]C(C)(C)C + C[C](C)[N+](=O)[O-] | 336 |
| C-C | C[C](CC(C)(C)C)[N+](=O)[O-] + methyl radical, [CH3] | 335 |
| C-H | [CH2]C(C)(C)CC(C)(C)[N+](=O)[O-] + hydrogen atom, [H] | 422 |
| C-H | CC(C)(C)[CH]C(C)(C)[N+](=O)[O-] + hydrogen atom, [H] | 412 |
| C-H | [CH2]C(C)(CC(C)(C)C)[N+](=O)[O-] + hydrogen atom, [H] | 429 |
| C-N | C[C](C)CC(C)(C)C + O=[N+][O-] | 247 |

CC(C)(C)CC(F)(F)F

| bond | radicals formed | enthalpy of homolysis (kJ/mol) |
| --- | --- | --- |
| C-C | methyl radical, [CH3] + C[C](C)CC(F)(F)F | 356 |
| C-C | tert-butyl radical, C[C](C)C + [CH2]C(F)(F)F | 369 |
| C-C | [CH2]C(C)(C)C + F[C](F)F | 418 |
| C-F | CC(C)(C)C[C](F)F + fluorine atom, [F] | 528 |
| C-H | [CH2]C(C)(C)CC(F)(F)F + hydrogen atom, [H] | 429 |
| C-H | CC(C)(C)[CH]C(F)(F)F + hydrogen atom, [H] | 423 |